Tautomeric equilibria, calculated (isolated molecules, 298.15 K, machine-learned potential, ±0.6 kcal/mol)

tautomer A,tautomer B,ΔH (A to B) (kcal/mol),ΔG (A to B) (kcal/mol)
NC(C(=O)NCc1ccccc1)c1ccccc1,NC(=C(O)NCc1ccccc1)c1ccccc1,19.4,19.9
NC(C(=O)NCc1ccccc1)c1ccccc1,NC(C(O)=NCc1ccccc1)c1ccccc1,13.8,13.9
NC(C(=O)NCc1ccccc1)c1ccccc1,N=C(c1ccccc1)C(O)NCc1ccccc1,19.7,20.0
NC(C(=O)NCc1ccco1)c1ccncc1,NC(=C(O)NCc1ccco1)c1ccncc1,19.3,19.8
NC(C(=O)NCc1ccco1)c1ccncc1,NC(C(O)=NCc1ccco1)c1ccncc1,14.3,14.1
NC(C(=O)NCc1ccco1)c1ccncc1,N=C(C(=O)NCc1ccco1)C1C=CNC=C1,21.0,20.6
NC(C(=O)NCc1ccco1)c1ccncc1,NC(C(O)=NCc1ccco1)=C1C=CNC=C1,26.0,25.7
NC(C(=O)NCc1cccs1)C(F)(F)F,N=C(C(O)NCc1cccs1)C(F)(F)F,24.9,24.9
NC(C(=O)NCc1cccs1)C(F)(F)F,NC(C(O)=NCc1cccs1)C(F)(F)F,14.3,14.4
NC(C(=O)NCc1cccs1)C(F)(F)F,NC(=C(O)NCc1cccs1)C(F)(F)F,24.2,24.0
NC(C(=O)O)C(=O)NCC(F)(F)F,NC(C(=O)O)=C(O)NCC(F)(F)F,9.3,9.5
NC(C(=O)O)C(=O)NCC(F)(F)F,NC(C(O)=NCC(F)(F)F)=C(O)O,21.8,22.2
NC(C(=O)O)C(=O)NCC(F)(F)F,NC(C(=O)O)C(O)=NCC(F)(F)F,11.6,11.8
NC(C(=O)O)C(=O)NCC(F)(F)F,NC(C(=O)NCC(F)(F)F)=C(O)O,10.3,10.3
NC(C(=O)O)C(=O)NCCc1ccccc1,N=C(C(=O)O)C(O)NCCc1ccccc1,27.8,27.1
NC(C(=O)O)C(=O)NCCc1ccccc1,N=C(C(O)=NCCc1ccccc1)C(O)O,36.5,36.4
NC(C(=O)O)C(=O)NCCc1ccccc1,NC(C(=O)NCCc1ccccc1)=C(O)O,11.2,10.8
NC(C(=O)O)C(=O)NCCc1ccccc1,NC(C(=O)O)C(O)=NCCc1ccccc1,13.3,13.5
NC(C(=O)O)C(=O)NCF,NC(C(=O)O)=C(O)NCF,9.7,9.9
NC(C(=O)O)C(=O)NCF,NC(C(=O)O)C(O)=NCF,12.9,13.1
NC(C(=O)O)C(=O)NCF,N=C(C(=O)NCF)C(O)O,22.6,22.2
NC(C(=O)O)C(=O)NCF,NC(C(O)=NCF)=C(O)O,23.3,23.5
NC(C(=O)O)C(=O)NCO,NC(C(O)=NCO)=C(O)O,24.2,24.6
NC(C(=O)O)C(=O)NCO,N=C(C(O)=NCO)C(O)O,38.2,37.5
NC(C(=O)O)C(=O)NCO,N=C(C(=O)O)C(O)NCO,26.6,26.2
NC(C(=O)O)C(=O)NCO,NC(C(=O)NCO)=C(O)O,10.2,10.2
NC(C(=O)O)C(=O)NCc1ccccc1,N=C(C(=O)O)C(O)NCc1ccccc1,26.3,25.9
NC(C(=O)O)C(=O)NCc1ccccc1,NC(C(=O)O)C(O)=NCc1ccccc1,14.2,14.4
NC(C(=O)O)C(=O)NCc1ccccc1,NC(C(=O)O)=C(O)NCc1ccccc1,11.9,12.0
NC(C(=O)O)C(=O)NCc1ccccc1,NC(C(=O)NCc1ccccc1)=C(O)O,11.3,11.2
NC(C=O)C(=O)NCC1CC1,NC(C=O)=C(O)NCC1CC1,5.0,5.5
NC(C=O)C(=O)NCC1CC1,NC(=CO)C(O)=NCC1CC1,11.9,12.9
NC(C=O)C(=O)NCC1CC1,N=C(C=O)C(O)NCC1CC1,26.4,26.3
NC(C=O)C(=O)NCC1CC1,NC(=CO)C(=O)NCC1CC1,5.5,5.2
NC(C=O)C(=O)NCC=O,NC(C=O)C(O)=NCC=O,13.3,13.8
NC(C=O)C(=O)NCC=O,N=C(CO)C(=O)NC=CO,10.8,10.4
NC(C=O)C(=O)NCC=O,N=C(CO)C(O)=NC=CO,15.7,16.1
NC(C=O)C(=O)NCC=O,N=C(CO)C(O)=NCC=O,16.4,16.7
NC(C=O)C(=O)NCOC(F)(F)F,N=C(C=O)C(O)NCOC(F)(F)F,24.3,24.5
NC(C=O)C(=O)NCOC(F)(F)F,N=C(CO)C(=O)NCOC(F)(F)F,5.5,5.0
NC(C=O)C(=O)NCOC(F)(F)F,NC(C=O)=C(O)NCOC(F)(F)F,5.6,6.4
NC(C=O)C(=O)NCOC(F)(F)F,N=C(CO)C(O)=NCOC(F)(F)F,15.5,15.4
NC(C=O)C(=O)NCS,N=C(C=O)C(O)NCS,25.3,25.4
NC(C=O)C(=O)NCS,NC(=CO)C(=O)NCS,-0.8,-0.4
NC(C=O)C(=O)NCS,NC(C=O)C(O)=NCS,13.5,13.8
NC(C=O)C(=O)NCS,N=C(CO)C(O)=NCS,16.1,16.1